## Bonds broken and formed, computed (isolated molecules, 298.15 K, bond dissociation enthalpies in kcal/mol, machine-learned potential, ±0.4 kcal/mol)

CSC(C)=[N+]=[N-] + N -> CN + CSC=[N+]=[N-]
Broken: C-C in CSC(C)=[N+]=[N-] 75.6, N-H in N 107.2
Formed: C-N in CN 84.2, C-H in CSC=[N+]=[N-] 86.3
ΔH = 182.8 - 170.5 = 12.3 kcal/mol